**Heats of reaction (calculated, isolated molecules, 298.15 K, machine-learned potential, ±3 kJ/mol)**

reaction	reaction enthalpy (kJ/mol)	Gibbs energy of reaction (kJ/mol)	log10 K
N#Cc1ccc(-c2ccncc2)[nH]1 + nitric acid, O[N+](=O)[O-] ⇌ N#Cc1cc([N+](=O)[O-])c(-c2ccncc2)[nH]1 + water, O	-103	-97	17.0
N#Cc1ccc(-c2ccncc2)[nH]1 + chlorine, ClCl ⇌ N#Cc1cc(Cl)c(-c2ccncc2)[nH]1 + hydrogen chloride, Cl	-107	-104	18.3
N#Cc1ccc(-c2ccncc2)[nH]1 + nitric acid, O[N+](=O)[O-] ⇌ N#Cc1ccc(-c2ccnc([N+](=O)[O-])c2)[nH]1 + water, O	-117	-111	19.4
N#Cc1ccc(-c2ccncc2)[nH]1 + water, O ⇌ NC(=O)c1ccc(-c2ccncc2)[nH]1	-94	-50	8.7
CN(C)c1ccnc(-c2cccs2)n1 + nitric acid, O[N+](=O)[O-] ⇌ CN(C)c1cc([N+](=O)[O-])nc(-c2cccs2)n1 + water, O	-121	-116	20.4
CN(C)c1ccnc(-c2cccs2)n1 + chlorine, ClCl ⇌ CN(CCl)c1ccnc(-c2cccs2)n1 + hydrogen chloride, Cl	-133	-126	22.1
CN(C)c1ccnc(-c2cccs2)n1 + nitric acid, O[N+](=O)[O-] ⇌ CN(C)c1ccnc(-c2ccc([N+](=O)[O-])s2)n1 + water, O	-115	-109	19.1
CN(C)c1ccnc(-c2cccs2)n1 + chlorine, ClCl ⇌ CN(C)c1cc(Cl)nc(-c2cccs2)n1 + hydrogen chloride, Cl	-132	-130	22.8
O=Cc1cccc(S(=O)(=O)NCS)c1 + chlorine, ClCl ⇌ O=Cc1cccc(S(=O)(=O)NC(S)Cl)c1 + hydrogen chloride, Cl	-111	-107	18.8
O=Cc1cccc(S(=O)(=O)NCS)c1 + methane, C ⇌ formaldehyde, C=O + Cc1cccc(S(=O)(=O)NCS)c1	43	36	-6.3
O=Cc1cccc(S(=O)(=O)NCS)c1 + water, O ⇌ O=S(=O)(NCS)c1cccc(C(O)O)c1	-19	29	-5.1
O=Cc1cccc(S(=O)(=O)NCS)c1 + hydrogen peroxide, OO ⇌ O=C(O)c1cccc(S(=O)(=O)NCS)c1 + water, O	-368	-361	63.2
C=CCC(=O)C=CCCc1ccccc1 + bromine, BrBr ⇌ O=C(C=CCCc1ccccc1)CC(Br)CBr	-127	-76	13.3
C=CCC(=O)C=CCCc1ccccc1 + methanol, CO ⇌ C=CCC(O)(C=CCCc1ccccc1)OC	-26	28	-4.9
C=CCC(=O)C=CCCc1ccccc1 + hydrogen bromide, Br ⇌ CC(Br)CC(=O)C=CCCc1ccccc1	-86	-37	6.5
C=CCC(=O)C=CCCc1ccccc1 + 1,3-butadiene, C=CC=C ⇌ C=CCC(=O)C1CC=CCC1CCc1ccccc1	-155	-94	16.5
OCCC1CCCCC2CCC12 + chlorine, ClCl ⇌ OCCC1CCCCC2CCC12Cl + hydrogen chloride, Cl	-137	-132	23.1
OCCC1CCCCC2CCC12 ⇌ O=CCC1CCCCC2CCC12 + hydrogen, [H][H]	65	29	-5.2
OCCC1CCCCC2CCC12 + methane, C ⇌ CC1CCCCC2CCC12 + ethanol, CCO	9	1	-0.1
OCCC1CCCCC2CCC12 + chlorine, ClCl ⇌ OCCC1CC(Cl)CCC2CCC21 + hydrogen chloride, Cl	-135	-132	23.2
C=CCCC(C=C)S(C)=O + chlorine, ClCl ⇌ C=CCCC(Cl)(C=C)S(C)=O + hydrogen chloride, Cl	-122	-120	21.0
C=CCCC(C=C)S(C)=O + chlorine, ClCl ⇌ C=CCCC(C=C)S(=O)CCl + hydrogen chloride, Cl	-108	-105	18.4
C=CCCC(C=C)S(C)=O + bromine, BrBr ⇌ C=CC(CCC(Br)CBr)S(C)=O	-116	-65	11.4
C=CCCC(C=C)S(C)=O + hydrogen chloride, Cl ⇌ C=CCCC(CCCl)S(C)=O	-52	-5	0.8
OCc1cocc1Cc1ccccc1 + chlorine, ClCl ⇌ OC(Cl)c1cocc1Cc1ccccc1 + hydrogen chloride, Cl	-136	-132	23.2
OCc1cocc1Cc1ccccc1 + chlorine, ClCl ⇌ OCc1cocc1C(Cl)c1ccccc1 + hydrogen chloride, Cl	-119	-117	20.4
OCc1cocc1Cc1ccccc1 + methane, C ⇌ methanol, CO + Cc1cocc1Cc1ccccc1	23	13	-2.2
OCc1cocc1Cc1ccccc1 + nitric acid, O[N+](=O)[O-] ⇌ O=[N+]([O-])c1occ(CO)c1Cc1ccccc1 + water, O	-109	-102	17.9
COCC(CC(C)C)C(=O)O ⇌ COCCCC(C)C + carbon dioxide, O=C=O	-28	-74	12.9
COCC(CC(C)C)C(=O)O + methylamine, CN ⇌ CNC(=O)C(COC)CC(C)C + water, O	-35	-31	5.4
COCC(CC(C)C)C(=O)O + methanol, CO ⇌ COCC(CC(C)C)C(=O)OC + water, O	-24	-19	3.3
COCC(CC(C)C)C(=O)O + chlorine, ClCl ⇌ COCC(CC(C)CCl)C(=O)O + hydrogen chloride, Cl	-125	-122	21.4
FC(=Cc1ccccc1)C1CC1 + hydrogen, [H][H] ⇌ CC(C)C(F)=Cc1ccccc1	-158	-124	21.8
FC(=Cc1ccccc1)C1CC1 + nitric acid, O[N+](=O)[O-] ⇌ O=[N+]([O-])c1ccc(C=C(F)C2CC2)cc1 + water, O	-130	-124	21.7
FC(=Cc1ccccc1)C1CC1 + bromine, BrBr ⇌ FC(Br)(C1CC1)C(Br)c1ccccc1	-100	-48	8.4
FC(=Cc1ccccc1)C1CC1 + chlorine, ClCl ⇌ FC(=Cc1ccc(Cl)cc1)C1CC1 + hydrogen chloride, Cl	-124	-121	21.3
CCCOCN(C)C + methane, C ⇌ ethane, CC + CCOCN(C)C	11	7	-1.3
CCCOCN(C)C + methane, C ⇌ propane, CCC + COCN(C)C	24	18	-3.1
CCCOCN(C)C + chlorine, ClCl ⇌ CC(Cl)COCN(C)C + hydrogen chloride, Cl	-131	-128	22.4
CCCOCN(C)C + chlorine, ClCl ⇌ CN(C)COCCCCl + hydrogen chloride, Cl	-123	-119	20.9
COC(=O)C(CO)Cc1ccc(F)cc1 + methane, C ⇌ ethanol, CCO + COC(=O)CCc1ccc(F)cc1	25	13	-2.3
COC(=O)C(CO)Cc1ccc(F)cc1 + chlorine, ClCl ⇌ COC(=O)C(CO)Cc1ccc(F)cc1Cl + hydrogen chloride, Cl	-117	-113	19.9
COC(=O)C(CO)Cc1ccc(F)cc1 + chlorine, ClCl ⇌ COC(=O)C(Cl)(CO)Cc1ccc(F)cc1 + hydrogen chloride, Cl	-115	-110	19.2
COC(=O)C(CO)Cc1ccc(F)cc1 + nitric acid, O[N+](=O)[O-] ⇌ COC(=O)C(CO)Cc1ccc(F)cc1[N+](=O)[O-] + water, O	-111	-102	17.8
O=Cc1ccc(F)cc1 + chlorine, ClCl ⇌ O=Cc1ccc(F)c(Cl)c1 + hydrogen chloride, Cl	-109	-107	18.7
O=Cc1ccc(F)cc1 + nitric acid, O[N+](=O)[O-] ⇌ O=Cc1ccc(F)cc1[N+](=O)[O-] + water, O	-96	-91	15.9
O=Cc1ccc(F)cc1 + methane, C ⇌ formaldehyde, C=O + Cc1ccc(F)cc1	53	45	-7.9
O=Cc1ccc(F)cc1 + water, O ⇌ OC(O)c1ccc(F)cc1	-14	33	-5.9